**Isomers (computed, isolated molecules, 298.15 K, machine-learned potential, ±0.9 kJ/mol)**

**C6H15N3O2S**

isomer	relative enthalpy (kJ/mol)
CN(C)[C@H](N)C(=O)NC[S@](C)=O	5
CN(C)[C@H](N)C(=O)NC[S@@](C)=O	0

**C6H12NO3P**

isomer	relative enthalpy (kJ/mol)
CP(C)[C@H](N[C@H]1CO1)C(=O)O	3
CP(C)[C@H](N[C@@H]1CO1)C(=O)O	0